# Effects of one substituent, computed (gas phase, 298.15 K, ±0.6 kcal/mol)

## Bond dissociation enthalpy

substituent: molecule, product, bond dissociation enthalpy (kcal/mol)
4-fluorophenyl: NC(=O)CC(N)(O)c1ccc(F)cc1, NC(=O)[CH]C(N)(O)c1ccc(F)cc1 + [H], 97.4
acetoxy: CC(=O)OC(N)(O)CC(N)=O, CC(=O)OC(N)(O)[CH]C(N)=O + [H], 96.7
4-methoxyphenyl: COc1ccc(C(N)(O)CC(N)=O)cc1, COc1ccc(C(N)(O)[CH]C(N)=O)cc1 + [H], 97.3
H: NC(=O)CC(N)O, NC(=O)[CH]C(N)O + [H], 97.0
4-cyanophenyl: N#Cc1ccc(C(N)(O)CC(N)=O)cc1, N#Cc1ccc(C(N)(O)[CH]C(N)=O)cc1 + [H], 97.6

## Hydration of the carbonyl group with O

substituent: molecule, product, reaction enthalpy (kcal/mol)
2-furyl: O=C(Cc1ccco1)c1ccc(C(F)(F)F)cc1, OC(O)(Cc1ccco1)c1ccc(C(F)(F)F)cc1, -6.1
H: CC(=O)c1ccc(C(F)(F)F)cc1, CC(O)(O)c1ccc(C(F)(F)F)cc1, -3.9
carboxymethyl: O=C(O)CCC(=O)c1ccc(C(F)(F)F)cc1, O=C(O)CCC(O)(O)c1ccc(C(F)(F)F)cc1, -5.5
acetoxy: CC(=O)OCC(=O)c1ccc(C(F)(F)F)cc1, CC(=O)OCC(O)(O)c1ccc(C(F)(F)F)cc1, -7.0
difluoromethyl: O=C(CC(F)F)c1ccc(C(F)(F)F)cc1, OC(O)(CC(F)F)c1ccc(C(F)(F)F)cc1, -6.1

## Proton affinity

substituent: molecule, product, proton affinity (kcal/mol)
isopropenyl: C=C(C)CC(=N)c1ccc([N+](=O)[O-])cc1, C=C(C)CC(=[NH2+])c1ccc([N+](=O)[O-])cc1, 222.9
4-pyridyl: N=C(Cc1ccncc1)c1ccc([N+](=O)[O-])cc1, [NH2+]=C(Cc1ccncc1)c1ccc([N+](=O)[O-])cc1, 219.5
H: CC(=N)c1ccc([N+](=O)[O-])cc1, CC(=[NH2+])c1ccc([N+](=O)[O-])cc1, 218.7
acetamido: CC(=O)NCC(=N)c1ccc([N+](=O)[O-])cc1, CC(=O)NCC(=[NH2+])c1ccc([N+](=O)[O-])cc1, 225.2
2-thienyl: N=C(Cc1cccs1)c1ccc([N+](=O)[O-])cc1, [NH2+]=C(Cc1cccs1)c1ccc([N+](=O)[O-])cc1, 222.6